## Calculated tautomers (isolated molecules, 298.15 K, ±0.5 kcal/mol)

tautomer A	tautomer B	ΔH (A to B) (kcal/mol)	ΔG (A to B) (kcal/mol)	B at equilibrium (%)
CN(C)C1C=C(O)N(N(C)C)CC1	CN(C)C1CCN(N(C)C)C(=O)C1	-17.9	-18.8	>99
CN(C)C1C=C(O)N(O)CC1	CN(C)C1CCN(O)C(=O)C1	-22.4	-22.3	>99
CN(C)C1C=C(O)N(S)CC1	CN(C)C1CCN(S)C(=O)C1	-18.4	-18.9	>99
CN(C)C1C=C(O)N([N+](=O)[O-])CC1	CN(C)C1CCN([N+](=O)[O-])C(=O)C1	-12.5	-12.8	>99